**Bond strengths (calculated, gas phase, 298.15 K, ±0.5 kcal/mol)**

FC=CCCl:

{"bond": "C-Cl", "radicals_formed": "[CH2]C=CF + [Cl]", "bond_dissociation_enthalpy_kcal_per_mol": 68.7}
{"bond": "C-H", "radicals_formed": "FC=C[CH]Cl + [H]", "bond_dissociation_enthalpy_kcal_per_mol": 84.9}
{"bond": "C-C", "radicals_formed": "[CH]=CF + [CH2]Cl", "bond_dissociation_enthalpy_kcal_per_mol": 102.1}
{"bond": "C-H", "radicals_formed": "FC=[C]CCl + [H]", "bond_dissociation_enthalpy_kcal_per_mol": 112.4}
{"bond": "C-H", "radicals_formed": "F[C]=CCCl + [H]", "bond_dissociation_enthalpy_kcal_per_mol": 113.2}
{"bond": "C-F", "radicals_formed": "[F] + [CH]=CCCl", "bond_dissociation_enthalpy_kcal_per_mol": 124.0}

CC(=O)n1ccnn1:

{"bond": "C-C", "radicals_formed": "[CH3] + O=[C]n1ccnn1", "bond_dissociation_enthalpy_kcal_per_mol": 95.3}
{"bond": "C-N", "radicals_formed": "C[C]=O + C1=CN=N[N]1", "bond_dissociation_enthalpy_kcal_per_mol": 96.4}
{"bond": "C-H", "radicals_formed": "[CH2]C(=O)n1ccnn1 + [H]", "bond_dissociation_enthalpy_kcal_per_mol": 97.4}
{"bond": "C-H", "radicals_formed": "CC(=O)n1c[c]nn1 + [H]", "bond_dissociation_enthalpy_kcal_per_mol": 120.3}
{"bond": "C-H", "radicals_formed": "CC(=O)n1[c]cnn1 + [H]", "bond_dissociation_enthalpy_kcal_per_mol": 122.9}

CN(C)C1C=C1N:

{"bond": "C-N", "radicals_formed": "[CH3] + C[N]C1C=C1N", "bond_dissociation_enthalpy_kcal_per_mol": 75.3}
{"bond": "C-N", "radicals_formed": "C[N]C + NC1=C[CH]1", "bond_dissociation_enthalpy_kcal_per_mol": 77.9}
{"bond": "N-H", "radicals_formed": "CN(C)C1C=C1[NH] + [H]", "bond_dissociation_enthalpy_kcal_per_mol": 90.1}
{"bond": "C-H", "radicals_formed": "[CH2]N(C)C1C=C1N + [H]", "bond_dissociation_enthalpy_kcal_per_mol": 91.4}
{"bond": "C-H", "radicals_formed": "CN(C)[C]1C=C1N + [H]", "bond_dissociation_enthalpy_kcal_per_mol": 94.3}
{"bond": "C-N", "radicals_formed": "CN(C)C1[C]=C1 + [NH2]", "bond_dissociation_enthalpy_kcal_per_mol": 95.4}
{"bond": "C-H", "radicals_formed": "CN(C)C1[C]=C1N + [H]", "bond_dissociation_enthalpy_kcal_per_mol": 104.5}

C#CCNC(=O)CC=C:

{"bond": "C-C", "radicals_formed": "C#CCN[C]=O + [CH2]C=C", "bond_dissociation_enthalpy_kcal_per_mol": 73.9}
{"bond": "C-H", "radicals_formed": "C#C[CH]NC(=O)CC=C + [H]", "bond_dissociation_enthalpy_kcal_per_mol": 82.0}
{"bond": "C-H", "radicals_formed": "C#CCNC(=O)[CH]C=C + [H]", "bond_dissociation_enthalpy_kcal_per_mol": 82.4}
{"bond": "C-N", "radicals_formed": "C#C[CH2] + C=CCC([NH])=O", "bond_dissociation_enthalpy_kcal_per_mol": 84.0}
{"bond": "C-N", "radicals_formed": "C#CC[NH] + C=CC[C]=O", "bond_dissociation_enthalpy_kcal_per_mol": 97.3}
{"bond": "C-C", "radicals_formed": "C#CCNC([CH2])=O + [CH]=C", "bond_dissociation_enthalpy_kcal_per_mol": 97.4}
{"bond": "C-H", "radicals_formed": "C#CCNC(=O)C[C]=C + [H]", "bond_dissociation_enthalpy_kcal_per_mol": 108.1}
{"bond": "N-H", "radicals_formed": "C#CC[N]C(=O)CC=C + [H]", "bond_dissociation_enthalpy_kcal_per_mol": 109.2}
{"bond": "C-H", "radicals_formed": "[CH]=CCC(=O)NCC#C + [H]", "bond_dissociation_enthalpy_kcal_per_mol": 111.4}
{"bond": "C-C", "radicals_formed": "[C]#C + [CH2]NC(=O)CC=C", "bond_dissociation_enthalpy_kcal_per_mol": 116.1}
{"bond": "C-H", "radicals_formed": "[C]#CCNC(=O)CC=C + [H]", "bond_dissociation_enthalpy_kcal_per_mol": 133.7}

ON=Cc1cn[nH]n1:

{"bond": "N-O", "radicals_formed": "[OH] + [N]=Cc1cn[nH]n1", "bond_dissociation_enthalpy_kcal_per_mol": 63.8}
{"bond": "O-H", "radicals_formed": "[O]N=Cc1cn[nH]n1 + [H]", "bond_dissociation_enthalpy_kcal_per_mol": 83.8}
{"bond": "N-H", "radicals_formed": "ON=CC1=N[N]N=C1 + [H]", "bond_dissociation_enthalpy_kcal_per_mol": 105.0}
{"bond": "C-H", "radicals_formed": "ON=[C]c1cn[nH]n1 + [H]", "bond_dissociation_enthalpy_kcal_per_mol": 107.0}
{"bond": "C-C", "radicals_formed": "[CH]=NO + [c]1cn[nH]n1", "bond_dissociation_enthalpy_kcal_per_mol": 119.5}
{"bond": "C-H", "radicals_formed": "ON=Cc1[c]n[nH]n1 + [H]", "bond_dissociation_enthalpy_kcal_per_mol": 120.8}

CCc1ocnc1F:

{"bond": "C-C", "radicals_formed": "[CH3] + [CH2]c1ocnc1F", "bond_dissociation_enthalpy_kcal_per_mol": 75.4}
{"bond": "C-H", "radicals_formed": "C[CH]c1ocnc1F + [H]", "bond_dissociation_enthalpy_kcal_per_mol": 85.1}
{"bond": "C-H", "radicals_formed": "[CH2]Cc1ocnc1F + [H]", "bond_dissociation_enthalpy_kcal_per_mol": 102.4}
{"bond": "C-C", "radicals_formed": "[CH2]C + Fc1[c]ocn1", "bond_dissociation_enthalpy_kcal_per_mol": 116.0}
{"bond": "C-H", "radicals_formed": "CCc1o[c]nc1F + [H]", "bond_dissociation_enthalpy_kcal_per_mol": 119.1}
{"bond": "C-F", "radicals_formed": "CCc1[c]nco1 + [F]", "bond_dissociation_enthalpy_kcal_per_mol": 129.5}

NCC(=O)C1CCSC1:

{"bond": "C-H", "radicals_formed": "N[CH]C(=O)C1CCSC1 + [H]", "bond_dissociation_enthalpy_kcal_per_mol": 75.2}
{"bond": "C-C", "radicals_formed": "[CH2]N + O=[C]C1CCSC1", "bond_dissociation_enthalpy_kcal_per_mol": 77.0}
{"bond": "C-N", "radicals_formed": "[NH2] + [CH2]C(=O)C1CCSC1", "bond_dissociation_enthalpy_kcal_per_mol": 80.4}
{"bond": "C-C", "radicals_formed": "NC[C]=O + [CH]1CCSC1", "bond_dissociation_enthalpy_kcal_per_mol": 80.8}
{"bond": "C-H", "radicals_formed": "NCC(=O)[C]1CCSC1 + [H]", "bond_dissociation_enthalpy_kcal_per_mol": 88.5}
{"bond": "C-H", "radicals_formed": "NCC(=O)C1[CH]SCC1 + [H]", "bond_dissociation_enthalpy_kcal_per_mol": 90.3}
{"bond": "C-H", "radicals_formed": "NCC(=O)C1C[CH]SC1 + [H]", "bond_dissociation_enthalpy_kcal_per_mol": 91.3}
{"bond": "C-H", "radicals_formed": "NCC(=O)C1[CH]CSC1 + [H]", "bond_dissociation_enthalpy_kcal_per_mol": 99.4}
{"bond": "N-H", "radicals_formed": "[NH]CC(=O)C1CCSC1 + [H]", "bond_dissociation_enthalpy_kcal_per_mol": 100.0}